Computed geometry (isolated molecules, Å, at the energy minimum):

28
C7H15N3O2S
H 1.021 2.447 -0.522
H -0.799 -0.654 1.355
H -0.674 1.936 1.969
C 0.965 0.575 1.667
C 0.293 1.938 1.459
H 0.207 -1.506 -2.029
H -0.543 -2.900 -0.245
H -0.506 3.221 -0.098
H 1.163 0.067 -0.844
H -0.139 1.454 -2.594
N -0.107 -3.210 0.622
N -0.987 1.215 -2.088
H 1.988 0.601 1.285
O 2.084 -2.145 0.194
H -1.188 -0.427 -3.413
H -0.786 -3.395 1.347
O 1.219 -2.368 2.518
H -2.385 -0.318 -2.114
H 1.025 0.343 2.729
C 0.203 -0.534 0.935
C 0.135 -0.139 -0.529
H -1.630 1.005 -0.146
C 0.063 2.295 -0.017
S 1.002 -2.119 1.128
H 0.896 2.709 1.939
C -1.335 -0.178 -2.365
N -0.514 -1.058 -1.479
C -0.674 1.147 -0.664
SMILES: NS(=O)(=O)[C@H]1CCC[C@H]2NCN[C@@H]21

28
C7H15N3O2S
S 0.358 -1.348 1.819
C -0.027 1.373 1.586
C 1.205 1.834 0.801
H 1.465 2.841 1.129
H 1.346 -0.282 -0.800
C -0.729 0.032 -0.377
C 0.563 0.417 -1.096
H -0.713 -2.648 0.407
H -0.410 0.829 -2.829
C -0.597 0.012 1.144
H -1.448 0.839 -0.581
C -0.408 -1.155 -2.387
N -0.456 -2.698 1.394
H -0.830 2.103 1.449
O 0.282 -1.249 3.242
H 0.355 -1.931 -2.381
C 0.987 1.814 -0.716
H 0.209 2.532 -0.999
H 0.192 1.340 2.653
N 0.256 0.138 -2.497
H 1.902 2.095 -1.237
H -1.252 -2.847 1.999
N -1.133 -1.202 -1.074
H -2.130 -1.185 -1.241
H 2.050 1.188 1.042
H -1.575 -0.127 1.611
H -1.087 -1.330 -3.219
O 1.624 -1.386 1.158
SMILES: NS(=O)(=O)[C@H]1CCC[C@@H]2NCN[C@@H]12

29
C8H15NO3S2
H 1.948 -0.585 1.925
H 0.158 0.465 3.281
H 2.260 1.144 2.080
H -0.473 -1.428 1.823
H -3.523 -2.021 0.744
C 0.167 0.593 2.198
C 0.750 -0.285 -2.058
H -1.795 -0.268 1.937
H 1.783 -0.481 -2.351
H 1.326 3.278 -1.614
H 0.976 -1.455 -0.285
H -0.172 1.608 1.987
H 2.493 1.942 -1.807
O -1.375 -2.799 -0.279
H 0.104 -0.971 -2.597
H -1.203 0.678 -0.273
N -3.293 -1.252 0.132
C 1.595 0.534 0.150
S 0.301 1.380 -2.598
C -0.785 -0.282 0.036
H 2.604 0.322 -0.231
C -0.783 -0.413 1.561
C 0.631 -0.447 -0.539
S -1.875 -1.514 -0.664
O 1.280 1.890 -0.149
H -4.030 -1.043 -0.526
C 1.474 2.208 -1.504
C 1.576 0.407 1.658
O -2.121 -1.204 -2.039
SMILES: NS(=O)(=O)[C@H]1CCC[C@@H]2OCSC[C@H]12

29
C8H15NO3S2
H -0.817 3.830 -1.666
H -2.245 -0.606 2.644
H 1.144 -0.658 1.826
H 1.837 0.285 -2.100
H 2.505 -1.118 -0.095
S -0.854 -1.631 1.256
H 1.616 -2.186 -2.146
H 1.614 -2.581 0.312
S -0.395 3.293 0.602
C -0.846 2.900 -1.105
H -0.118 1.570 2.203
O -0.476 -2.988 1.503
H 1.446 1.137 0.293
H 0.435 -0.168 -3.059
H -1.479 1.231 1.130
C 0.960 -1.594 -1.508
O -1.881 -1.313 0.309
C -0.445 1.576 1.164
O 0.043 2.007 -1.713
C 1.512 -1.575 -0.089
H -1.221 -1.668 3.439
C -0.025 0.692 -1.166
H -1.862 2.493 -1.112
N -1.309 -0.981 2.703
H -1.063 0.346 -1.205
C 0.846 -0.176 -2.050
H -0.018 -2.079 -1.520
C 0.446 0.690 0.296
C 0.651 -0.730 0.855
SMILES: NS(=O)(=O)[C@H]1CCC[C@@H]2OCSC[C@@H]12

33
C11H15N3O3S
C -0.941 -0.177 -0.187
O 1.143 0.358 -1.246
C -0.623 1.987 -1.470
H 1.972 2.179 1.667
H -0.897 2.567 1.946
C 1.539 -0.983 -1.505
N -0.880 -3.923 0.324
C -0.741 0.571 1.151
H 2.556 -1.097 -1.135
C -1.103 2.053 1.007
H 1.542 -1.170 -2.584
C -0.412 2.746 -0.166
C -0.521 -1.621 -0.199
C 0.271 -4.160 -0.305
C 0.655 -1.998 -0.835
H -0.810 3.756 -0.266
H -1.677 2.043 -1.754
N 1.056 -3.267 -0.903
O 1.166 -1.036 1.945
H -1.418 0.117 1.881
H -0.046 2.434 -2.279
S 0.807 0.339 2.063
H 0.654 2.854 0.020
C -0.271 0.516 -1.370
H -2.184 2.104 0.852
H -2.204 -2.441 0.863
H 2.069 1.067 0.384
N 2.005 1.211 1.387
H -0.591 0.012 -2.290
O 0.572 0.934 3.342
H 0.599 -5.190 -0.340
C -1.264 -2.648 0.363
H -2.023 -0.138 -0.361
SMILES: NS(=O)(=O)[C@H]1CCC[C@H]2OCc3ncncc3[C@H]21

33
C11H15N3O3S
H 1.467 1.785 -2.380
H 3.403 3.458 1.300
C 2.473 0.737 -0.176
S 0.030 0.082 -2.562
H 0.320 -1.241 2.173
H 0.001 2.228 -3.080
C 0.329 -0.632 0.110
C -0.319 1.196 2.295
C -1.396 -2.130 1.232
C -2.371 -1.868 0.094
O -1.007 0.059 -3.545
O -1.154 0.160 1.823
H 0.929 -1.487 -0.211
H -0.821 -3.036 1.024
H -1.923 -2.283 2.174
N 3.252 1.779 0.118
H 2.835 0.051 -0.933
H -3.015 -1.026 0.354
N 1.672 2.455 1.769
H -1.310 0.524 -0.715
H -3.015 -2.735 -0.054
C 0.903 1.412 1.447
C 2.791 2.597 1.066
O 1.216 -0.707 -2.716
C -1.625 -1.555 -1.197
H -1.019 -2.414 -1.500
H -0.914 2.106 2.321
N 0.465 1.658 -2.387
C -0.711 -0.346 -0.989
H 0.017 0.984 3.317
C -0.420 -0.986 1.404
C 1.240 0.522 0.431
H -2.321 -1.346 -2.007
SMILES: NS(=O)(=O)[C@H]1CCC[C@@H]2OCc3ncncc3[C@H]12